Calculated forces (±0.009 eV/Å), one bond to hydrogen stretched or pressed. Atoms in the order of the SMILES, hydrogens last

molecule,bond,relaxed length (Å),length (Å),"force on H, away from its neighbour (eV/Å)",energy above the relaxed shape (eV)
C[S@](=O)[C@H](CN)C[Si](C)(C)C,C9–H24,1.092,0.961,6.308,0.361
O=C(O)CCSSC[N+](=O)[O-],C5–H16,1.086,0.999,3.755,0.149
CC(=O)N(C)CCl,C5–H12,1.083,0.995,3.902,0.156
COCCC(=O)O/N=C\S(C)(=O)=O,C11–H23,1.086,1.196,-2.720,0.164